## Dissociation curves (calculated, gas phase, molecules kept rigid in the shapes that they have in contact, zero with the same shapes far apart, ±0.4 kJ/mol)

### ClCl and N#N, Cl···N

distance (Å): interaction energy (kJ/mol)
- 2.72: -0.5
- 2.92: -3.6
- 3.12: -4.3
- 3.32: -4.0
- 3.52: -3.3
- 3.82: -2.3
- 4.12: -1.6
- 4.62: -0.9
- 5.12: -0.5
- 6.12: -0.1
- 7.12: -0.1
- 9.12: 0.0

### CC[C@@H](Cl)C=O and OC=O, O···H

- 1.38: -7.3
- 1.58: -34.7
- 1.78: -40.6
- 1.98: -37.8
- 2.18: -32.2
- 2.48: -23.7
- 2.78: -17.0
- 3.28: -9.9
- 3.78: -6.1
- 4.78: -2.6
- 5.78: -1.3
- 7.78: -0.5

### C=C and c1ccccc1, C···C

- 3.35: -4.7
- 3.55: -8.4
- 3.75: -9.2
- 3.95: -8.6
- 4.15: -7.6
- 4.45: -5.9
- 4.75: -4.4
- 5.25: -2.6
- 5.75: -1.6
- 6.75: -0.6
- 7.75: -0.3
- 9.75: -0.1

### N[C@@H](O)CC=O and C1CO1, C···O

- 2.82: -15.8
- 3.02: -25.9
- 3.22: -28.3
- 3.42: -26.9
- 3.62: -24.1
- 3.92: -19.2
- 4.22: -14.9
- 4.72: -9.7
- 5.22: -6.5
- 6.22: -3.2
- 7.22: -1.8
- 9.22: -0.7

### CC(Cl)Cl and OC=O, Cl···C

- 3.19: -7.8
- 3.39: -15.8
- 3.59: -17.5
- 3.79: -16.6
- 3.99: -14.6
- 4.29: -11.4
- 4.59: -8.7
- 5.09: -5.5
- 5.59: -3.7
- 6.59: -1.8
- 7.59: -0.9
- 9.59: -0.4

### C[C@@](N)(S)C#N and Cl, C···Cl

- 3.05: -12.9
- 3.25: -22.6
- 3.45: -24.9
- 3.65: -23.5
- 3.85: -20.8
- 4.15: -16.2
- 4.45: -12.1
- 4.95: -7.4
- 5.45: -4.6
- 6.45: -1.9
- 7.45: -1.0
- 9.45: -0.3